Isomers of C9H14N4 (calculated, gas phase, 298.15 K, ±0.01 eV)

isomer                     enthalpy above the lowest of these (eV)
C(=C\C1CCCCC1)/c1nn[nH]n1  0.023
C(=C/C1CCCCC1)/c1nn[nH]n1  0.000